Calculated conformers (isolated molecules, atoms numbered as in the SMILES, hydrogens last, machine-learned potential, ±0.004 eV)

**OCC[C@H]1CCC[C@@H]2CCCN([C@H](O)c3ccc(C(F)(F)F)s3)[C@H]21**

conformer: shape | ΔE (eV)
1: H25-O1-C2-C3 -180°; O1-C2-C3-C4 -61°; C2-C3-C4-C5 92°; C11-N12-C13-O14 67°; N12-C13-O14-H45 40°; C3 on C4 axial; C9 on C8 equatorial; N12 on C24 equatorial; C7 on C8 equatorial; C13 on N12 equatorial; C4 on C24 equatorial | 0.000
2: H25-O1-C2-C3 180°; O1-C2-C3-C4 -179°; C2-C3-C4-C5 80°; C11-N12-C13-O14 66°; N12-C13-O14-H45 42°; C3 on C4 axial; C9 on C8 equatorial; N12 on C24 equatorial; C7 on C8 equatorial; C13 on N12 equatorial; C4 on C24 equatorial | 0.006
3: H25-O1-C2-C3 -61°; O1-C2-C3-C4 179°; C2-C3-C4-C5 71°; C11-N12-C13-O14 68°; N12-C13-O14-H45 39°; C3 on C4 axial; C9 on C8 equatorial; N12 on C24 equatorial; C7 on C8 equatorial; C13 on N12 equatorial; C4 on C24 equatorial | 0.020
4: H25-O1-C2-C3 -34°; O1-C2-C3-C4 72°; C2-C3-C4-C5 140°; C11-N12-C13-O14 -72°; N12-C13-O14-H45 176°; hydrogen bond O1-H···N12 1.84 Å | 0.039
5: H25-O1-C2-C3 -179°; O1-C2-C3-C4 -58°; C2-C3-C4-C5 175°; C11-N12-C13-O14 -169°; N12-C13-O14-H45 -57°; C3 on C4 axial; C9 on C8 equatorial; N12 on C24 equatorial; C7 on C8 equatorial; C13 on N12 equatorial; C4 on C24 equatorial; hydrogen bond O14-H···O1 1.80 Å | 0.059

**CO[C@H]1C[C@@H]([N+](=O)[O-])CCC1=O**

1: C1-O2-C3-C4 175°; C4-C5-N6-O7 -54° | 0.000
2: C1-O2-C3-C4 164°; C4-C5-N6-O7 -117° | 0.036
3: C1-O2-C3-C4 -57°; C4-C5-N6-O7 60° | 0.116

**C#CCOC(=O)/C=C/C(=C)C**

1: C2-C3-O4-C5 -180°; C3-O4-C5-O6 0°; O4-C5-C7-C8 -180°; C7-C8-C9-C10 180° | 0.000
2: C2-C3-O4-C5 -82°; C3-O4-C5-O6 -2°; O4-C5-C7-C8 179°; C7-C8-C9-C10 180° | 0.010
3: C2-C3-O4-C5 180°; C3-O4-C5-O6 0°; O4-C5-C7-C8 0°; C7-C8-C9-C10 -180° | 0.020
4: C2-C3-O4-C5 -81°; C3-O4-C5-O6 -3°; O4-C5-C7-C8 -4°; C7-C8-C9-C10 180° | 0.035
5: C2-C3-O4-C5 -178°; C3-O4-C5-O6 0°; O4-C5-C7-C8 -179°; C7-C8-C9-C10 35° | 0.141

**C#CCOC(=O)/C=C\C(=C)C**

1: C2-C3-O4-C5 -80°; C3-O4-C5-O6 -3°; O4-C5-C7-C8 -150°; C7-C8-C9-C10 -172° | 0.000
2: C2-C3-O4-C5 179°; C3-O4-C5-O6 0°; O4-C5-C7-C8 151°; C7-C8-C9-C10 172° | 0.004
3: C2-C3-O4-C5 81°; C3-O4-C5-O6 2°; O4-C5-C7-C8 -149°; C7-C8-C9-C10 -172° | 0.010
4: C2-C3-O4-C5 -179°; C3-O4-C5-O6 -4°; O4-C5-C7-C8 -66°; C7-C8-C9-C10 178° | 0.041
5: C2-C3-O4-C5 -173°; C3-O4-C5-O6 -4°; O4-C5-C7-C8 -55°; C7-C8-C9-C10 176° | 0.042

**C=Cc1cncc(C2CC2)c1**

1: C1-C2-C3-C4 173°; C6-C7-C8-C9 -149° | 0.000
2: C1-C2-C3-C4 179°; C6-C7-C8-C9 -37° | 0.014
3: C1-C2-C3-C4 17°; C6-C7-C8-C9 -144° | 0.017
4: C1-C2-C3-C4 18°; C6-C7-C8-C9 -35° | 0.033
5: C1-C2-C3-C4 180°; C6-C7-C8-C9 -131° | 0.041

**CCO[C@]1(Cl)CC[C@@]2(O)N([Si](C)(C)CBr)CN(C(N)=O)[C@]12C**

1: C1-C2-O3-C4 -158°; C2-O3-C4-Cl5 74°; C7-C8-O9-H32 -145°; C8-N10-Si11-C12 179°; N10-Si11-C14-Br15 -178°; hydrogen bond N19-H···O3 2.23 Å | 0.000
2: C1-C2-O3-C4 -159°; C2-O3-C4-Cl5 74°; C7-C8-O9-H32 -148°; C8-N10-Si11-C12 41°; N10-Si11-C14-Br15 -59°; hydrogen bond N19-H···O3 2.21 Å | 0.020
3: C1-C2-O3-C4 175°; C2-O3-C4-Cl5 -65°; C7-C8-O9-H32 -65°; C8-N10-Si11-C12 -171°; N10-Si11-C14-Br15 85°; hydrogen bond O9-H···O3 1.85 Å | 0.105